Calculated conformers (gas phase, atoms numbered as in the SMILES, hydrogens last, ±0.004 eV)

NS(=O)(=O)[C@@H]1C[C@@H]2NCCC[C@H]2CCN1[C@H](O)c1ccnnn1

| conformer | shape | ΔE (eV) |
| --- | --- | --- |
| 1 | H24-N1-S2-O3 126°; N1-S2-C5-C6 67°; C14-N15-C16-O17 -94°; N15-C16-O17-H43 -46°; N15-C16-C18-C19 118°; C6 on C7 equatorial; C13 on C12 equatorial; hydrogen bond O17-H···O3 1.89 Å | 0.000 |
| 2 | H24-N1-S2-O3 127°; N1-S2-C5-C6 65°; C14-N15-C16-O17 66°; N15-C16-O17-H43 -110°; N15-C16-C18-C19 -67°; C6 on C7 equatorial; C13 on C12 equatorial; hydrogen bond O17-H···N23 2.01 Å | 0.028 |
| 3 | H24-N1-S2-O3 42°; N1-S2-C5-C6 74°; C14-N15-C16-O17 50°; N15-C16-O17-H43 -122°; N15-C16-C18-C19 -53°; C6 on C7 equatorial; C13 on C12 equatorial; hydrogen bond N1-H···N8 1.99 Å; hydrogen bond O17-H···N23 2.01 Å | 0.091 |
| 4 | H24-N1-S2-O3 -173°; N1-S2-C5-C6 -143°; C14-N15-C16-O17 -97°; N15-C16-O17-H43 36°; N15-C16-C18-C19 134°; C6 on C7 equatorial; C13 on C12 equatorial; hydrogen bond N1-H···O17 2.16 Å; hydrogen bond O17-H···O4 2.18 Å | 0.128 |
| 5 | H24-N1-S2-O3 130°; N1-S2-C5-C6 65°; C14-N15-C16-O17 -178°; N15-C16-O17-H43 80°; N15-C16-C18-C19 85°; C6 on C7 equatorial; C13 on C12 equatorial; hydrogen bond O17-H···O3 1.92 Å | 0.137 |

NS(=O)(=O)[C@@H]1C[C@H]2NCCC[C@@H]2CCN1[C@@H](O)c1ccnnn1

| conformer | shape | ΔE (eV) |
| --- | --- | --- |
| 1 | H24-N1-S2-O3 -137°; N1-S2-C5-C6 -166°; C14-N15-C16-O17 -70°; N15-C16-O17-H43 -49°; N15-C16-C18-C19 -125°; C6 on C7 equatorial; C13 on C12 equatorial | 0.000 |
| 2 | H24-N1-S2-O3 -106°; N1-S2-C5-C6 -172°; C14-N15-C16-O17 -62°; N15-C16-O17-H43 102°; N15-C16-C18-C19 70°; C6 on C7 equatorial; C13 on C12 equatorial; hydrogen bond N1-H···O17 2.09 Å; hydrogen bond O17-H···N23 2.02 Å | 0.115 |
| 3 | H24-N1-S2-O3 -133°; N1-S2-C5-C6 -167°; C14-N15-C16-O17 -53°; N15-C16-O17-H43 141°; N15-C16-C18-C19 39°; C6 on C7 equatorial; C13 on C12 equatorial; hydrogen bond O17-H···N23 2.00 Å | 0.122 |
| 4 | H24-N1-S2-O3 -139°; N1-S2-C5-C6 -167°; C14-N15-C16-O17 125°; N15-C16-O17-H43 136°; N15-C16-C18-C19 40°; C6 on C7 equatorial; C13 on C12 equatorial; hydrogen bond O17-H···N23 1.97 Å | 0.191 |
| 5 | H24-N1-S2-O3 117°; N1-S2-C5-C6 -48°; C14-N15-C16-O17 74°; N15-C16-O17-H43 122°; N15-C16-C18-C19 60°; hydrogen bond O17-H···N23 1.96 Å | 0.261 |

C=C[C@@H](CN)C[C@@H](C=C)c1ccc(N)cc1

| conformer | shape | ΔE (eV) |
| --- | --- | --- |
| 1 | C1-C2-C3-C4 111°; C2-C3-C4-N5 -63°; C3-C4-N5-H23 -61°; C2-C3-C6-C7 65°; C3-C6-C7-C8 68° | 0.000 |
| 2 | C1-C2-C3-C4 114°; C2-C3-C4-N5 -61°; C3-C4-N5-H23 -66°; C2-C3-C6-C7 177°; C3-C6-C7-C8 -180° | 0.002 |
| 3 | C1-C2-C3-C4 124°; C2-C3-C4-N5 -170°; C3-C4-N5-H23 73°; C2-C3-C6-C7 75°; C3-C6-C7-C8 72° | 0.026 |
| 4 | C1-C2-C3-C4 -14°; C2-C3-C4-N5 -66°; C3-C4-N5-H23 50°; C2-C3-C6-C7 169°; C3-C6-C7-C8 -179° | 0.052 |
| 5 | C1-C2-C3-C4 104°; C2-C3-C4-N5 -65°; C3-C4-N5-H23 60°; C2-C3-C6-C7 64°; C3-C6-C7-C8 162° | 0.065 |